Conformers (calculated, gas phase, atoms numbered as in the SMILES, hydrogens last, from a machine-learned potential, ±0.1 kcal/mol)

C/N=C(\CN)Cc1ccc(N)cc1

conformer: shape | ΔE (kcal/mol)
- 1: N2-C3-C4-N5 76°; C3-C4-N5-H19 179°; N2-C3-C6-C7 -119°; C3-C6-C7-C8 67°; C9-C10-N11-H25 27° | 0.00
- 2: N2-C3-C4-N5 76°; C3-C4-N5-H19 -180°; N2-C3-C6-C7 -119°; C3-C6-C7-C8 65°; C9-C10-N11-H25 27° | 0.05
- 3: N2-C3-C4-N5 106°; C3-C4-N5-H19 -68°; N2-C3-C6-C7 108°; C3-C6-C7-C8 -67°; C9-C10-N11-H25 -156° | 0.60
- 4: N2-C3-C4-N5 76°; C3-C4-N5-H19 60°; N2-C3-C6-C7 113°; C3-C6-C7-C8 117°; C9-C10-N11-H25 -27° | 0.79
- 5: N2-C3-C4-N5 79°; C3-C4-N5-H19 173°; N2-C3-C6-C7 109°; C3-C6-C7-C8 118°; C9-C10-N11-H25 28° | 1.44

C/N=C(\CN)NC(C)=O

- 1: N2-C3-C4-N5 -104°; C3-C4-N5-H15 -70°; N2-C3-N6-C7 176°; C3-N6-C7-C8 180°; hydrogen bond N5-H···O9 2.19 Å | 0.00
- 2: N2-C3-C4-N5 87°; C3-C4-N5-H15 76°; N2-C3-N6-C7 -154°; C3-N6-C7-C8 174°; hydrogen bond N5-H···O9 2.26 Å | 0.23
- 3: N2-C3-C4-N5 -168°; C3-C4-N5-H15 -155°; N2-C3-N6-C7 1°; C3-N6-C7-C8 1°; hydrogen bond N6-H···N5 2.09 Å | 0.65
- 4: N2-C3-C4-N5 -180°; C3-C4-N5-H15 -64°; N2-C3-N6-C7 0°; C3-N6-C7-C8 0° | 3.02